Calculated electron affinities of radicals (isolated molecules, 298.15 K, ±0.5 kcal/mol)

{"radical": "CSC=C(O)C[CH]C#N", "anion": "CSC=C(O)C[CH-]C#N", "electron_affinity_kcal_per_mol": 39.8}
{"radical": "CSC=C([O])CCC#N", "anion": "CSC=C([O-])CCC#N", "electron_affinity_kcal_per_mol": 52.6}